## Computed tautomeric equilibria (isolated molecules, 298.15 K, ±0.5 kcal/mol)

tautomer A,tautomer B,ΔH (A to B) (kcal/mol),ΔG (A to B) (kcal/mol)
CSC1CCC(=O)C(C(C)C)C1,CSC1CCC(O)=C(C(C)C)C1,8.7,8.1
CSC1CCC(=O)C(C(C)C)C1,CSC1CC=C(O)C(C(C)C)C1,9.6,9.3
CSC1CCC(=O)C(C)C1,CSC1CC=C(O)C(C)C1,10.2,10.1
CSC1CCC(=O)C(C)C1,CSC1CCC(O)=C(C)C1,9.0,8.3
CSC1CCC(=O)C(Cc2ccccc2)C1,CSC1CC=C(O)C(Cc2ccccc2)C1,9.5,10.0
CSC1CCC(=O)C(Cc2ccccc2)C1,CSC1CCC(O)=C(Cc2ccccc2)C1,8.7,9.3
CSC1CCC(=O)C(F)C1,CSC1CC=C(O)C(F)C1,7.3,7.4
CSC1CCC(=O)C(F)C1,CSC1CCC(O)=C(F)C1,6.6,6.7
CSC1CCC(=O)C(N(C)C)C1,CSC1CCC(O)=C(N(C)C)C1,2.8,2.5
CSC1CCC(=O)C(N(C)C)C1,CSC1CC=C(O)C(N(C)C)C1,5.2,5.4
CSC1CCC(=O)C(N)C1,CSC1C=C(N)C(O)CC1,8.4,8.5
CSC1CCC(=O)C(N)C1,CSC1CCC(O)=C(N)C1,5.2,5.3
CSC1CCC(=O)C(N)C1,CSC1CC=C(O)C(N)C1,8.1,8.6
CSC1CCC(=O)C(N)C1,CSC1CCC(O)C(=N)C1,3.6,4.2